Computed heats of reaction (gas phase, 298.15 K, from a machine-learned potential, ±3 kJ/mol)

| reaction | heat of reaction (kJ/mol) |
| --- | --- |
| CC(=O)NC=CO[Si](C)(C)C + Br -> CC(=O)NC(Br)CO[Si](C)(C)C | -49 |
| CC(=O)NC=CO[Si](C)(C)C + O -> CC(=O)NCC(O)O[Si](C)(C)C | -66 |
| CC(=O)NC=CO[Si](C)(C)C + Cl -> CC(=O)NC(Cl)CO[Si](C)(C)C | -41 |
| CC(=O)NC=CO[Si](C)(C)C + Cl -> CC(=O)NCC(Cl)O[Si](C)(C)C | -58 |
| CC(=O)NC=CO[Si](C)(C)C + ClCl -> CC(=O)NC=CO[Si](C)(C)CCl + Cl | -104 |
| CC(=O)NC=CO[Si](C)(C)C + C -> CC + C[Si](C)(C)OC=CNC=O | 37 |
| CC(=O)NC=CO[Si](C)(C)C + BrBr -> CC(=O)NC(Br)C(Br)O[Si](C)(C)C | -116 |
| CC(=O)NC=CO[Si](C)(C)C + [H][H] -> CC(=O)NCCO[Si](C)(C)C | -100 |
| CN(C)C=CO[Si](C)(C)C + ClCl -> CN(C=CO[Si](C)(C)C)CCl + Cl | -147 |
| CN(C)C=CO[Si](C)(C)C + Cl -> CN(C)CC(Cl)O[Si](C)(C)C | -60 |
| CN(C)C=CO[Si](C)(C)C + Br -> CN(C)CC(Br)O[Si](C)(C)C | -68 |
| CN(C)C=CO[Si](C)(C)C + Cl -> CN(C)C(Cl)CO[Si](C)(C)C | -68 |
| CN(C)C=CO[Si](C)(C)C + BrBr -> CN(C)C(Br)C(Br)O[Si](C)(C)C | -141 |
| CN(C)C=CO[Si](C)(C)C + Br -> CN(C)C(Br)CO[Si](C)(C)C | -83 |
| CN(C)C=CO[Si](C)(C)C + C=CC=C -> CN(C)C1CC=CCC1O[Si](C)(C)C | -157 |
| CN(C)C=CO[Si](C)(C)C + O -> CN(C)C(O)CO[Si](C)(C)C | -48 |